Reaction energies, computed (gas phase, 298.15 K, ±0.6 kcal/mol)

reaction,type,heat of reaction (kcal/mol)
FC(F)n1ccnc1 + chlorine (ClCl) -> FC(F)n1cncc1Cl + hydrogen chloride (Cl),chlorination of the aromatic ring,-25.2
CC(=O)CS(C)=O + methane (C) -> ethane (CC) + CS(=O)CC=O,exchange of groups with methane,12.2
C=CC1CCOS1 + chlorine (ClCl) -> C=CC1SOCC1Cl + hydrogen chloride (Cl),chlorination of a saturated carbon,-28.4
C#CCC1CC=CCC1 + hydrogen bromide (Br) -> C#CCC1CCC(Br)CC1,addition of hydrogen bromide to the C=C bond,-18.2